A molecule relaxed and distorted, calculated positions (Å). Atoms in the order of the SMILES, hydrogens last

# CCC[C@H](C(=O)O)c1ccco1

6.772 eV higher:
atom x y z
C1 0.434 0.773 3.277
C2 0.006 0.836 1.778
C3 -0.683 -0.245 1.181
C4 -0.901 -0.195 -0.454
C5 -1.744 -1.329 -0.849
O6 -1.859 -2.273 -0.336
O7 -2.333 -0.973 -2.121
C8 0.153 0.283 -1.043
C9 0.689 0.957 -2.073
C10 2.036 0.521 -2.339
C11 2.047 -0.674 -1.801
O12 1.089 -0.965 -1.043
H13 -0.596 0.618 3.869
H14 0.834 -0.228 3.419
H15 0.912 1.725 3.659
H16 -0.754 1.942 1.494
H17 1.016 1.002 1.301
H18 -1.519 -0.403 1.625
H19 -0.010 -1.107 1.344
H20 -1.539 0.845 -0.710
H21 -2.655 -1.915 -2.680
H22 0.285 1.832 -2.276
H23 2.624 1.050 -3.108
H24 3.023 -1.185 -1.885

Relaxed:
atom x y z
C1 0.254 0.703 3.207
C2 -0.001 0.891 1.719
C3 -0.724 -0.304 1.117
C4 -0.993 -0.139 -0.377
C5 -1.801 -1.309 -0.911
O6 -2.038 -2.325 -0.317
O7 -2.242 -1.075 -2.163
C8 0.259 0.020 -1.170
C9 0.724 0.985 -2.001
C10 2.020 0.554 -2.434
C11 2.238 -0.638 -1.831
O12 1.175 -0.983 -1.053
H13 -0.681 0.556 3.749
H14 0.878 -0.174 3.382
H15 0.760 1.565 3.638
H16 -0.594 1.795 1.555
H17 0.946 1.046 1.199
H18 -1.677 -0.459 1.627
H19 -0.141 -1.213 1.269
H20 -1.588 0.759 -0.558
H21 -2.724 -1.867 -2.432
H22 0.205 1.887 -2.273
H23 2.694 1.064 -3.098
H24 3.053 -1.337 -1.845